# Vibrations (computed, gas phase, harmonic)

## CN([C@H]1OCS[C@@H](NCc2nnn[nH]2)[C@@H]1C(F)(F)F)[Si](C)(C)C, C11H21F3N6OSSi

Vibrational wavenumbers, cm⁻¹: 8, 22, 30, 33, 55, 59, 84, 105, 113, 127, 133, 141, 150, 160, 172, 181, 188, 204, 212, 222, 232, 238, 257, 260, 282, 288, 307, 327, 344, 377, 425, 456, 477, 520, 532, 551, 589, 631, 647, 665, 677, 691, 696, 697, 700, 720, 727, 734, 766, 771, 794, 810, 843, 864, 867, 882, 889, 926, 950, 992, 1003, 1005, 1035, 1070, 1078, 1086, 1096, 1111, 1130, 1146, 1147, 1154, 1202, 1230, 1259, 1267, 1269, 1285, 1291, 1292, 1294, 1299, 1310, 1317, 1344, 1352, 1357, 1371, 1391, 1412, 1452, 1457, 1460, 1463, 1465, 1471, 1473, 1475, 1482, 1484, 1492, 1498, 1508, 1522, 1600, 3010, 3019, 3025, 3027, 3030, 3030, 3039, 3062, 3074, 3082, 3097, 3106, 3107, 3110, 3112, 3116, 3117, 3121, 3129, 3524, 3528
Zero-point energy: 216.1 kcal/mol
Entropy at 298.15 K (vibrations below 60 cm^-1 counted as 60): 708.5 J/(mol K)
Rotational constants (GHz): 0.308, 0.174, 0.132

## C=CC[C@@H]1C=C[C@H](c2ccc(OC)cc2)C=C1, C16H18O

Vibrational wavenumbers, cm⁻¹: 23, 38, 54, 74, 84, 113, 120, 191, 206, 226, 266, 273, 318, 328, 376, 409, 424, 451, 469, 519, 552, 556, 584, 599, 646, 669, 732, 751, 758, 800, 822, 836, 849, 876, 898, 924, 934, 943, 948, 974, 986, 994, 999, 1017, 1028, 1031, 1067, 1084, 1092, 1127, 1154, 1183, 1187, 1195, 1213, 1216, 1225, 1241, 1255, 1262, 1292, 1323, 1338, 1344, 1360, 1363, 1379, 1414, 1441, 1454, 1461, 1479, 1487, 1506, 1518, 1552, 1630, 1662, 1684, 1694, 1731, 2986, 2996, 3020, 3023, 3072, 3087, 3138, 3141, 3144, 3150, 3156, 3166, 3168, 3168, 3179, 3201, 3218, 3231
Zero-point energy: 186.6 kcal/mol
Entropy at 298.15 K (vibrations below 60 cm^-1 counted as 60): 528.9 J/(mol K)
Rotational constants (GHz): 0.976, 0.247, 0.214